Bond dissociation enthalpies, calculated (isolated molecules, 298.15 K, machine-learned potential, ±0.02 eV)

C=CS(=O)(=O)CCBr:

bond	radicals formed	bond dissociation enthalpy (eV)
C-H	C=[C]S(=O)(=O)CCBr + hydrogen atom ([H])	4.824
C-H	[CH]=CS(=O)(=O)CCBr + hydrogen atom ([H])	4.809
C-H	C=CS(=O)(=O)[CH]CBr + hydrogen atom ([H])	4.233
C-H	C=CS(=O)(=O)C[CH]Br + hydrogen atom ([H])	4.218
C-C	[CH2]S(=O)(=O)C=C + [CH2]Br	3.940
C-S	vinyl radical ([CH]=C) + O=[S](=O)CCBr	3.453
C-Br	[CH2]CS(=O)(=O)C=C + bromine atom ([Br])	2.972
C-S	C=C[S](=O)=O + [CH2]CBr	2.944

C=CS(=O)(=O)CCC(=C)C:

bond	radicals formed	bond dissociation enthalpy (eV)
C-H	[CH]=C(C)CCS(=O)(=O)C=C + hydrogen atom ([H])	4.868
C-H	C=[C]S(=O)(=O)CCC(=C)C + hydrogen atom ([H])	4.827
C-H	[CH]=CS(=O)(=O)CCC(=C)C + hydrogen atom ([H])	4.805
C-C	C=[C]CCS(=O)(=O)C=C + methyl radical ([CH3])	4.328
C-H	C=CS(=O)(=O)[CH]CC(=C)C + hydrogen atom ([H])	4.311
C-C	[CH2]CS(=O)(=O)C=C + C=[C]C	4.242
C-H	[CH2]C(=C)CCS(=O)(=O)C=C + hydrogen atom ([H])	3.841
C-H	C=CS(=O)(=O)C[CH]C(=C)C + hydrogen atom ([H])	3.728
C-C	[CH2]S(=O)(=O)C=C + [CH2]C(=C)C	3.444
C-S	vinyl radical ([CH]=C) + C=C(C)CC[S](=O)=O	3.440
C-S	C=C[S](=O)=O + [CH2]CC(=C)C	3.133

C=CS(=O)(=O)CCC(C)=O:

bond	radicals formed	bond dissociation enthalpy (eV)
C-H	C=[C]S(=O)(=O)CCC(C)=O + hydrogen atom ([H])	4.847
C-H	[CH]=CS(=O)(=O)CCC(C)=O + hydrogen atom ([H])	4.814
C-H	C=CS(=O)(=O)[CH]CC(C)=O + hydrogen atom ([H])	4.341
C-H	[CH2]C(=O)CCS(=O)(=O)C=C + hydrogen atom ([H])	4.204
C-H	C=CS(=O)(=O)C[CH]C(C)=O + hydrogen atom ([H])	3.992
C-C	[CH2]S(=O)(=O)C=C + [CH2]C(C)=O	3.819
C-C	C=CS(=O)(=O)CC[C]=O + methyl radical ([CH3])	3.741
C-C	[CH2]CS(=O)(=O)C=C + acetyl radical (C[C]=O)	3.643
C-S	vinyl radical ([CH]=C) + CC(=O)CC[S](=O)=O	3.457
C-S	C=C[S](=O)=O + [CH2]CC(C)=O	3.160